## Conformers, calculated (isolated molecules, atoms numbered as in the SMILES, hydrogens last, machine-learned potential, ±0.1 kcal/mol)

### O=C(CCC(=O)[C@@H]1CC[C@@H]2CCCC[C@H]2C1)c1ccoc1

conformer: shape, energy above the lowest (kcal/mol)
1: O1-C2-C3-C4 8°; C2-C3-C4-C5 67°; C3-C4-C5-O6 19°; C4-C5-C7-C8 -168°; O1-C2-C17-C18 179°, 0.00
2: O1-C2-C3-C4 8°; C2-C3-C4-C5 68°; C3-C4-C5-O6 25°; C4-C5-C7-C8 73°; O1-C2-C17-C18 3°, 0.37
3: O1-C2-C3-C4 3°; C2-C3-C4-C5 -179°; C3-C4-C5-O6 7°; C4-C5-C7-C8 -165°; O1-C2-C17-C18 0°, 0.56
4: O1-C2-C3-C4 6°; C2-C3-C4-C5 -177°; C3-C4-C5-O6 9°; C4-C5-C7-C8 -160°; O1-C2-C17-C18 1°, 0.57
5: O1-C2-C3-C4 1°; C2-C3-C4-C5 180°; C3-C4-C5-O6 -8°; C4-C5-C7-C8 42°; O1-C2-C17-C18 -179°, 1.77

### O=C(CCC(=O)[C@@H]1CC[C@H]2CCCC[C@H]2C1)c1ccoc1

1: O1-C2-C3-C4 6°; C2-C3-C4-C5 68°; C3-C4-C5-O6 19°; C4-C5-C7-C8 -153°; O1-C2-C17-C18 180°; C5 on C7 equatorial; C11 on C10 equatorial; C14 on C15 axial; C9 on C10 axial; C16 on C15 equatorial, 0.00
2: O1-C2-C3-C4 24°; C2-C3-C4-C5 71°; C3-C4-C5-O6 0°; C4-C5-C7-C8 -92°; O1-C2-C17-C18 4°; C5 on C7 equatorial; C11 on C10 equatorial; C14 on C15 axial; C9 on C10 axial; C16 on C15 equatorial, 0.22
3: O1-C2-C3-C4 111°; C2-C3-C4-C5 -54°; C3-C4-C5-O6 72°; C4-C5-C7-C8 -171°; O1-C2-C17-C18 173°; C5 on C7 equatorial; C11 on C10 equatorial; C14 on C15 axial; C9 on C10 axial; C16 on C15 equatorial, 5.00
4: O1-C2-C3-C4 0°; C2-C3-C4-C5 66°; C3-C4-C5-O6 35°; C4-C5-C7-C8 -61°; O1-C2-C17-C18 -179°, 5.50